Bond strengths, computed (gas phase, 298.15 K, ±0.4 kcal/mol)

CC(=O)C1=CC1C

bond: radicals formed; bond dissociation enthalpy (kcal/mol)
C-H: CC(=O)C1=[C]C1C + [H]; 106.6
C-H: [CH2]C1C=C1C(C)=O + [H]; 97.5
C-H: [CH2]C(=O)C1=CC1C + [H]; 95.9
C-C: C[C]=O + CC1[C]=C1; 92.1
C-H: C[C]1C=C1C(C)=O + [H]; 86.6
C-C: CC(=O)C1=C[CH]1 + [CH3]; 82.2
C-C: [CH3] + CC1C=C1[C]=O; 78.8

OCN1CCC(Cl)C1

O-H: [O]CN1CCC(Cl)C1 + [H]; 105.1
C-H: OCN1C[CH]C(Cl)C1 + [H]; 97.6
C-H: OCN1CC[C](Cl)C1 + [H]; 95.6
C-H: O[CH]N1CCC(Cl)C1 + [H]; 93.7
C-H: OCN1[CH]CC(Cl)C1 + [H]; 90.1
C-O: [OH] + [CH2]N1CCC(Cl)C1; 90.1
C-H: OCN1[CH]C(Cl)CC1 + [H]; 85.2
C-Cl: OCN1C[CH]CC1 + [Cl]; 82.5
C-N: [CH2]O + ClC1CC[N]C1; 78.3

CP(C)C1(C)CC1

C-H: CP(C)C1(C)[CH]C1 + [H]; 108.7
C-H: [CH2]C1(P(C)C)CC1 + [H]; 98.7
C-H: [CH2]P(C)C1(C)CC1 + [H]; 97.0
C-C: CP(C)[C]1CC1 + [CH3]; 90.8
C-P: C[P]C + C[C]1CC1; 80.0
C-P: [CH3] + C[P]C1(C)CC1; 74.6

C=CCCC(C=C)CC

C-H: [CH]=CCCC(C=C)CC + [H]; 111.7
C-H: [CH]=CC(CC)CCC=C + [H]; 110.8
C-H: C=[C]CCC(C=C)CC + [H]; 107.5
C-H: C=[C]C(CC)CCC=C + [H]; 107.2
C-H: [CH2]CC(C=C)CCC=C + [H]; 101.4
C-C: [CH]=C + [CH2]CC(C=C)CC; 100.2
C-C: C=CCC[CH]CC + [CH]=C; 99.3
C-H: C=CC[CH]C(C=C)CC + [H]; 99.1
C-H: C=CCCC([CH]C)C=C + [H]; 98.5
C-C: [CH2]C(C=C)CCC=C + [CH3]; 90.1
C-H: C=C[CH]CC(C=C)CC + [H]; 85.2
C-H: C=CCC[C](C=C)CC + [H]; 84.5
C-C: [CH2]C=C + [CH2]C(C=C)CC; 75.0
C-C: [CH2]CC=C + C=C[CH]CC; 74.9
C-C: C=C[CH]CCC=C + [CH2]C; 74.3